Reaction enthalpies from bond strengths, computed (isolated molecules, 298.15 K, bond dissociation enthalpies in kcal/mol, ±0.6 kcal/mol):

CCCC(=O)OCCN + hydrogen chloride (Cl) -> chloromethane (CCl) + CCC(=O)OCCN; broken C-C in CCCC(=O)OCCN 89.7, Cl-H in hydrogen chloride (Cl) 103.0; formed C-Cl in chloromethane (CCl) 83.6, C-H in CCC(=O)OCCN 101.8; ΔH 192.7 - 185.4 = 7.3 kcal/mol

C=COC(C=CCC(C)=O)c1ccc(F)cc1 + hydrogen fluoride (F) -> fluorine (FF) + C=COC(C=CCC(C)=O)c1ccccc1; broken F-C in C=COC(C=CCC(C)=O)c1ccc(F)cc1 126.2, F-H in hydrogen fluoride (F) 136.3; formed F-F in fluorine (FF) 38.3, C-H in C=COC(C=CCC(C)=O)c1ccccc1 113.0; ΔH 262.5 - 151.3 = 111.2 kcal/mol

OOc1cccc(CC2CC2)c1 + chlorine (ClCl) -> OOc1cccc(Cl)c1 + chloromethylcyclopropane (ClCC1CC1); broken C-C in OOc1cccc(CC2CC2)c1 99.9, Cl-Cl in chlorine (ClCl) 57.8; formed C-Cl in OOc1cccc(Cl)c1 96.7, C-Cl in chloromethylcyclopropane (ClCC1CC1) 82.3; ΔH 157.7 - 179.0 = -21.3 kcal/mol

NC(=O)C1CCC(=O)C(CO)C1 + hydrogen sulfide (S) -> NC(=O)C1CCC(=O)C(S)C1 + methanol (CO); broken C-C in NC(=O)C1CCC(=O)C(CO)C1 82.4, S-H in hydrogen sulfide (S) 90.9; formed C-S in NC(=O)C1CCC(=O)C(S)C1 68.0, C-H in methanol (CO) 96.0; ΔH 173.3 - 164.0 = 9.3 kcal/mol